# Bonds broken and formed (calculated, gas phase, 298.15 K, bond dissociation enthalpies in kJ/mol, ±2 kJ/mol)

C[Si](C)(C)C(=O)C=O + hydrogen sulfide, S → O=CS + C[Si](C)(C)C=O; broken C-C in C[Si](C)(C)C(=O)C=O 270, S-H in hydrogen sulfide, S 380; formed C-S in O=CS 309, C-H in C[Si](C)(C)C=O 328; ΔH 650 - 637 = 13 kJ/mol